# Computed conformers (gas phase, atoms numbered as in the SMILES, hydrogens last, from a machine-learned potential, ±0.1 kcal/mol)

## CSC/C(N)=N/O

conformer: shape, ΔE (kcal/mol)
1: C1-S2-C3-C4 61°; S2-C3-C4-N5 57°; C3-C4-N5-H13 -167°; C4-N6-O7-H15 180°, 0.00
2: C1-S2-C3-C4 166°; S2-C3-C4-N5 -59°; C3-C4-N5-H13 167°; C4-N6-O7-H15 178°, 2.46

## C1CC[C@@H]2CC[C@@H]3CCC[C@@]23NC1

1: differs in other angles, 0.00
2: differs in other angles, 0.76
3: differs in other angles, 2.55
4: differs in other angles, 4.40

## C1CC[C@@H]2CC[C@H]3CCC[C@]23NC1

1: differs in other angles, 0.00
2: differs in other angles, 3.05

## C1CNCC[C@@H](OC2SCCS2)C1

1: C5-C6-O7-C8 -152°; C6-O7-C8-S9 -163°, 0.00
2: C5-C6-O7-C8 -67°; C6-O7-C8-S9 -67°, 0.97
3: C5-C6-O7-C8 -116°; C6-O7-C8-S9 -59°, 1.60
4: C5-C6-O7-C8 -154°; C6-O7-C8-S9 76°, 1.60
5: C5-C6-O7-C8 -166°; C6-O7-C8-S9 -96°, 2.50

## N#CC[C@@H]1C[C@@H]1CO

1: C2-C3-C4-C5 140°; C5-C6-C7-O8 -163°; C6-C7-O8-H17 67°, 0.00
2: C2-C3-C4-C5 -81°; C5-C6-C7-O8 -143°; C6-C7-O8-H17 -170°, 1.34
3: C2-C3-C4-C5 154°; C5-C6-C7-O8 -13°; C6-C7-O8-H17 73°, 1.53
4: C2-C3-C4-C5 147°; C5-C6-C7-O8 83°; C6-C7-O8-H17 -52°, 1.93
5: C2-C3-C4-C5 -80°; C5-C6-C7-O8 -154°; C6-C7-O8-H17 51°, 2.11

## N#CC[C@@H]1C[C@H]1CO

1: C2-C3-C4-C5 154°; C5-C6-C7-O8 156°; C6-C7-O8-H17 -50°, 0.00
2: C2-C3-C4-C5 34°; C5-C6-C7-O8 -84°; C6-C7-O8-H17 51°, 0.32
3: C2-C3-C4-C5 33°; C5-C6-C7-O8 148°; C6-C7-O8-H17 171°, 0.43
4: C2-C3-C4-C5 35°; C5-C6-C7-O8 153°; C6-C7-O8-H17 -55°, 0.50
5: C2-C3-C4-C5 -85°; C5-C6-C7-O8 -84°; C6-C7-O8-H17 55°, 0.53